Geometry and vibrations (computed, gas phase, Å, at the energy minimum)

O=S(=O)(Nc1nnn[nH]1)c1ccc[nH]1, C5H6N6O2S

Vibrational wavenumbers, cm⁻¹: 30, 49, 64, 121, 161, 172, 275, 308, 341, 356, 400, 441, 540, 548, 570, 613, 625, 653, 671, 730, 740, 757, 800, 841, 892, 895, 905, 957, 1002, 1054, 1055, 1080, 1099, 1123, 1140, 1182, 1258, 1270, 1287, 1330, 1373, 1425, 1440, 1473, 1480, 1526, 1573, 1621, 3259, 3269, 3282, 3576, 3643, 3657
Zero-point energy: 87.1 kcal/mol
Entropy at 298.15 K (vibrations below 60 cm^-1 counted as 60): 450.4 J/(mol K)
Rotational constants (GHz): 1.040, 0.507, 0.411

20
O=S(=O)(Nc1nnn[nH]1)c1ccc[nH]1
N 2.5279 1.2976 0.8470
C 1.3873 0.9165 1.3666
C -0.8285 -0.7814 -0.3838
H -1.3079 0.3770 -3.4145
H -0.7775 -2.2741 -3.2537
H -0.5117 -2.8157 -0.8050
N 1.0071 -0.3970 1.5857
N -0.6523 -1.8897 -1.1697
O -0.5785 -2.2541 1.6651
N 2.4905 2.6611 0.8764
H -1.2845 1.3054 -0.8652
N 1.3853 3.0888 1.3729
C -0.8409 -1.5413 -2.4699
H -0.2509 2.0382 2.1094
C -1.1086 0.2972 -1.1964
O -1.3548 0.1141 1.9522
N 0.6687 1.9929 1.7025
C -1.1174 -0.1912 -2.5219
S -0.5570 -0.8764 1.3110
H 1.7039 -1.0679 1.2912

O=S(=O)(Nc1nnn[nH]1)c1nnno1, C2H2N8O3S

Vibrational wavenumbers, cm⁻¹: 27, 35, 56, 139, 160, 162, 275, 300, 337, 352, 385, 402, 519, 563, 589, 601, 647, 676, 726, 732, 737, 790, 941, 950, 1000, 1024, 1051, 1054, 1077, 1120, 1215, 1271, 1332, 1345, 1382, 1449, 1476, 1530, 1534, 1621, 3573, 3647
Zero-point energy: 55.5 kcal/mol
Entropy at 298.15 K (vibrations below 60 cm^-1 counted as 60): 447.8 J/(mol K)
Rotational constants (GHz): 1.108, 0.483, 0.399

16
O=S(=O)(Nc1nnn[nH]1)c1nnno1
N 1.5923 -1.1700 -0.8484
H -1.5588 -0.4099 -1.3441
O -2.4217 -1.0590 1.0441
N -0.5837 1.8769 0.4624
N 0.6658 -0.2254 -2.5602
N -0.5739 2.6617 2.5037
N 2.0034 -0.3972 -2.7691
S -1.0538 -0.7940 0.8181
C 0.4494 -0.7128 -1.3682
N -0.8093 -0.7899 -0.7808
N -0.4563 2.9687 1.3070
C -0.7884 0.9013 1.2853
O 0.0043 -1.5295 1.4114
O -0.8060 1.2351 2.5554
H 1.7687 -1.6060 0.0412
N 2.5681 -0.9501 -1.7578

O=S(=O)(Nc1nnnc2c1CCSC2)c1ncon1, C8H8N6O3S2

Vibrational wavenumbers, cm⁻¹: 20, 35, 55, 57, 80, 110, 134, 176, 215, 218, 254, 295, 309, 343, 346, 353, 407, 421, 473, 507, 531, 564, 604, 609, 627, 630, 694, 709, 732, 739, 797, 799, 851, 885, 911, 914, 919, 932, 976, 989, 992, 998, 1040, 1080, 1135, 1138, 1168, 1208, 1212, 1235, 1238, 1271, 1288, 1320, 1328, 1333, 1379, 1400, 1409, 1453, 1468, 1473, 1477, 1482, 1570, 1571, 1598, 3044, 3047, 3051, 3109, 3124, 3126, 3283, 3503
Zero-point energy: 115.5 kcal/mol
Entropy at 298.15 K (vibrations below 60 cm^-1 counted as 60): 537.9 J/(mol K)
Rotational constants (GHz): 0.610, 0.226, 0.194

27
O=S(=O)(Nc1nnnc2c1CCSC2)c1ncon1
N -1.5501 -0.8295 0.3945
O 1.2203 -3.9638 -1.3186
H 0.4616 0.9203 2.0831
N 1.1586 -3.1115 -0.2171
N -0.0512 0.3335 -2.6025
H 0.2444 3.2475 2.7371
C -0.0808 1.1111 0.0457
C -0.7445 -0.0093 -0.4436
H 2.3269 2.9996 -1.2898
N 0.6352 1.3850 -2.2240
C -0.1215 -3.0364 0.0080
H -0.1969 -4.9335 -2.4594
H -1.2045 1.3786 1.8170
C -0.1816 1.5562 1.4768
S 1.8530 3.3319 1.0111
C -0.0414 -4.2799 -1.6189
O -1.8202 -2.7389 1.9205
O 0.2911 -1.4113 1.9638
C 0.2073 3.0104 1.6761
N -0.7378 -0.3742 -1.7227
H 0.8288 3.8931 -1.0885
C 0.6296 1.7874 -0.9421
S -0.7960 -2.0047 1.2765
C 1.4089 3.0498 -0.7085
H -2.3079 -1.2542 -0.1337
N -0.9265 -3.7466 -0.8446
H -0.5046 3.6895 1.2038

O=S(=O)(Nc1nnno1)[C@@]1(/C=N/O)C[C@H]1S, C5H7N5O4S2

Vibrational wavenumbers, cm⁻¹: 30, 35, 56, 66, 109, 137, 152, 171, 202, 244, 269, 273, 300, 326, 344, 360, 376, 397, 436, 462, 501, 571, 587, 635, 642, 670, 682, 744, 768, 816, 877, 882, 896, 934, 952, 1001, 1004, 1026, 1036, 1042, 1097, 1122, 1139, 1194, 1247, 1286, 1291, 1353, 1372, 1440, 1448, 1454, 1480, 1486, 1604, 1681, 2716, 3145, 3152, 3189, 3244, 3475, 3830
Zero-point energy: 93.6 kcal/mol
Entropy at 298.15 K (vibrations below 60 cm^-1 counted as 60): 523.5 J/(mol K)
Rotational constants (GHz): 0.619, 0.384, 0.352

23
O=S(=O)(Nc1nnno1)[C@@]1(/C=N/O)C[C@H]1S
H -3.7309 0.3541 -0.5392
N 1.4596 0.5919 -1.0964
O 1.1573 -1.8812 -1.2374
S 1.4671 -0.8707 -0.2932
H -0.7796 0.7269 2.1614
N 0.0680 2.2320 -2.0732
H 1.7968 1.3452 -0.5010
S 1.4461 1.5527 2.1364
O 2.6852 -0.8610 0.4407
N -0.9259 2.1433 -3.0112
O -0.2126 0.1304 -2.6667
C 0.3684 -1.1460 2.2615
H 2.4938 0.7253 2.2084
C -1.1921 -0.9888 0.1742
H -1.3901 -1.9628 -0.2623
C 0.1121 -0.7212 0.8266
C 0.4412 0.9923 -1.9216
C 0.1883 0.2996 1.9419
O -3.2012 -0.4472 -0.5197
N -2.0388 -0.0376 0.1165
H 1.3691 -1.4873 2.4830
N -1.1446 0.9778 -3.3858
H -0.4371 -1.6677 2.7570